Calculated conformers of NC(=O)Cc1ccc(F)cc1 (isolated molecules, atoms numbered as in the SMILES, hydrogens last, from a machine-learned potential, ±0.1 kcal/mol)

conformer: shape, ΔE (kcal/mol)
1: H12-N1-C2-O3 164°; N1-C2-C4-C5 72°; C2-C4-C5-C6 61°, 0.00
2: H12-N1-C2-O3 11°; N1-C2-C4-C5 85°; C2-C4-C5-C6 -120°, 0.04